Isomers (calculated, isolated molecules, 298.15 K, machine-learned potential, ±0.5 kcal/mol)

C11H14O:

isomer: enthalpy above the lowest of these (kcal/mol)
CC(=O)c1cccc(C(C)C)c1: 0.0
CCc1cccc(CCC=O)c1: 8.9
C=C(C)[C@@H]1CC[C@H](C#CC)C1=O: 54.1
C=C/C=C(\CC=C)C(=O)C(=C)C: 55.8
C#C[C@@H]1CC[C@@H](C2CCC2)C1=O: 64.9

C7H9NO3:

CC(=O)N/C=C/C=C/C(=O)O: 0.0
NC(=O)/C=C/C=C/CC(=O)O: 1.1
COC(=O)/C=C/C=C/C(N)=O: 9.8
C=C/C=C/C(=O)OCC(N)=O: 11.8
CC(=O)C/C=C/C=C/[N+](=O)[O-]: 90.9
O=[N+]([O-])/C=C/C=C/C=C/CO: 104.6